## Computed electron affinities of radicals (isolated molecules, 298.15 K, ±0.5 kcal/mol)

radical,anion,electron affinity (kcal/mol)
[CH2]C(=O)Nc1ccc(O)nc1,[CH2-]C(=O)Nc1ccc(O)nc1,47.0
CC(=O)[N]c1ccc(O)nc1,CC(=O)[N-]c1ccc(O)nc1,63.8
CC(=O)Nc1ccc([O])nc1,CC(=O)Nc1ccc([O-])nc1,59.7
CO[CH]C(=O)C=CCC#N,CO[CH-]C(=O)C=CCC#N,47.9
COCC(=O)C=C[CH]C#N,COCC(=O)C=C[CH-]C#N,62.4
[CH2]C(=O)NC1CN(C(C)(C)C)CCO1,[CH2-]C(=O)NC1CN(C(C)(C)C)CCO1,38.5
CC(=O)[N]C1CN(C(C)(C)C)CCO1,CC(=O)[N-]C1CN(C(C)(C)C)CCO1,66.5